Acidities, computed (isolated molecules, 298.15 K, machine-learned potential, ±2 kJ/mol):

C=COC(C=Cc1ccncc1)S(C)(=O)=O:

ion formed	atom	deprotonation enthalpy (kJ/mol)
C=CO[C-](C=Cc1ccncc1)S(C)(=O)=O	C	1406
C=COC(C=Cc1ccncc1)S([CH2-])(=O)=O	C	1481

C=COC(C=O)C=Cc1ccc(C#N)cc1:

ion formed	atom	deprotonation enthalpy (kJ/mol)
C=CO[C-](C=O)C=Cc1ccc(C#N)cc1	C	1366

C=COC(Cl)C=CS(C)=O:

ion formed	atom	deprotonation enthalpy (kJ/mol)
C=COC(Cl)C=CS([CH2-])=O	C	1536

C=COC(F)C=CO:

ion formed	atom	deprotonation enthalpy (kJ/mol)
C=COC(F)C=C[O-]	O	1430

C=COC(N)C=CCN:

ion formed	atom	deprotonation enthalpy (kJ/mol)
C=COC(N)C=CC[NH-]	N	1630

C=COC(N)C=COC(C)=O:

ion formed	atom	deprotonation enthalpy (kJ/mol)
C=COC(N)C=COC([CH2-])=O	C	1494

C=COC(O)C=CC(F)(F)F:

ion formed	atom	deprotonation enthalpy (kJ/mol)
C=COC([O-])C=CC(F)(F)F	O	1435